**Tautomers, computed (gas phase, 298.15 K, from a machine-learned potential, ±0.3 kcal/mol)**

| tautomer A | tautomer B | ΔH (A to B) (kcal/mol) | ΔG (A to B) (kcal/mol) | B at equilibrium (%) |
| --- | --- | --- | --- | --- |
| Nc1cc(Cl)n[nH]1 | Nc1cc(Cl)[nH]n1 | -1.1 | -0.8 | 81 |
| NC1=NN=C(Cl)C1 | Nc1cc(Cl)[nH]n1 | -12.6 | -12.6 | >99 |
| N=c1cc(Cl)[nH][nH]1 | Nc1cc(Cl)[nH]n1 | -20.7 | -21.1 | >99 |
| N=C1CC(Cl)=NN1 | Nc1cc(Cl)[nH]n1 | -13.3 | -13.4 | >99 |